**Computed conformers (gas phase, atoms numbered as in the SMILES, hydrogens last, from a machine-learned potential, ±0.1 kcal/mol)**

C#C[C@H](O)C(C)(C)C[Si@@](C)(CN)n1cncn1

conformer	shape	energy above the lowest (kcal/mol)
1	C2-C3-O4-H20 -9°; C2-C3-C5-C6 -63°; C3-C5-C8-Si9 45°; C5-C8-Si9-C10 169°; C8-Si9-C11-N12 85°; hydrogen bond O4-H···N12 1.74 Å; hydrogen bond N12-H···N17 2.27 Å	0.00
2	C2-C3-O4-H20 -51°; C2-C3-C5-C6 -165°; C3-C5-C8-Si9 -58°; C5-C8-Si9-C10 -58°; C8-Si9-C11-N12 27°; hydrogen bond O4-H···N12 1.88 Å	0.10
3	C2-C3-O4-H20 -59°; C2-C3-C5-C6 -71°; C3-C5-C8-Si9 -63°; C5-C8-Si9-C10 97°; C8-Si9-C11-N12 56°; hydrogen bond O4-H···N17 1.92 Å	2.24
4	C2-C3-O4-H20 -12°; C2-C3-C5-C6 -66°; C3-C5-C8-Si9 51°; C5-C8-Si9-C10 43°; C8-Si9-C11-N12 174°; hydrogen bond O4-H···N17 1.88 Å	2.28
5	C2-C3-O4-H20 36°; C2-C3-C5-C6 57°; C3-C5-C8-Si9 48°; C5-C8-Si9-C10 158°; C8-Si9-C11-N12 -51°; hydrogen bond N12-H···O4 2.27 Å	2.62

C#C[C@H](O)[C@H](/C=C/CC)c1cc(C(F)(F)F)ccc1CC

conformer	shape	energy above the lowest (kcal/mol)
1	C2-C3-O4-H24 40°; C2-C3-C5-C6 54°; C3-C5-C6-C7 -145°; C6-C7-C8-C9 -117°; C3-C5-C10-C11 73°	0.00
2	C2-C3-O4-H24 -43°; C2-C3-C5-C6 -59°; C3-C5-C6-C7 -120°; C6-C7-C8-C9 -119°; C3-C5-C10-C11 32°	0.66
3	C2-C3-O4-H24 49°; C2-C3-C5-C6 -63°; C3-C5-C6-C7 -10°; C6-C7-C8-C9 -118°; C3-C5-C10-C11 62°	1.15
4	C2-C3-O4-H24 49°; C2-C3-C5-C6 -62°; C3-C5-C6-C7 -11°; C6-C7-C8-C9 -120°; C3-C5-C10-C11 78°	1.38
5	C2-C3-O4-H24 -49°; C2-C3-C5-C6 -165°; C3-C5-C6-C7 -3°; C6-C7-C8-C9 -119°; C3-C5-C10-C11 -95°	1.99

C#C[C@H](O)[C@H](/C=C\CC)c1cc(C(F)(F)F)ccc1CC

conformer	shape	energy above the lowest (kcal/mol)
1	C2-C3-O4-H24 -65°; C2-C3-C5-C6 60°; C3-C5-C6-C7 110°; C6-C7-C8-C9 91°; C3-C5-C10-C11 86°	0.00
2	C2-C3-O4-H24 -53°; C2-C3-C5-C6 -166°; C3-C5-C6-C7 162°; C6-C7-C8-C9 -119°; C3-C5-C10-C11 -93°	1.36
3	C2-C3-O4-H24 44°; C2-C3-C5-C6 62°; C3-C5-C6-C7 161°; C6-C7-C8-C9 -110°; C3-C5-C10-C11 -86°	2.54
4	C2-C3-O4-H24 -179°; C2-C3-C5-C6 -176°; C3-C5-C6-C7 -91°; C6-C7-C8-C9 -103°; C3-C5-C10-C11 19°	2.62
5	C2-C3-O4-H24 -171°; C2-C3-C5-C6 -60°; C3-C5-C6-C7 165°; C6-C7-C8-C9 -120°; C3-C5-C10-C11 -109°	2.65